**Reaction energies (computed, isolated molecules, 298.15 K, machine-learned potential, ±0.8 kcal/mol)**

reaction,type,reaction enthalpy (kcal/mol)
CS(=O)C=COCc1ccc(Cl)cc1 + water (O) → CS(=O)C(O)COCc1ccc(Cl)cc1,addition of water to the C=C bond,-9.0
CS(=O)C=COCc1ccc([N+](=O)[O-])cc1 + hydrogen bromide (Br) → CS(=O)CC(Br)OCc1ccc([N+](=O)[O-])cc1,addition of hydrogen bromide to the C=C bond,-18.5
CS(=O)COC=CC1CC1 + hydrogen ([H][H]) → CC(C)C=COCS(C)=O,opening of the three-membered ring with hydrogen,-36.9